Conformers, computed (gas phase, atoms numbered as in the SMILES, hydrogens last, machine-learned potential, ±0.4 kJ/mol):

COC(=O)C=C=O

conformer: shape | ΔE (kJ/mol)
- 1: C1-O2-C3-O4 0°; O2-C3-C5-C6 0° | 0.00
- 2: C1-O2-C3-O4 0°; O2-C3-C5-C6 -180° | 1.71
- 3: C1-O2-C3-O4 0°; O2-C3-C5-C6 0° | 4.24

COC=C=O

conformer: shape; ΔE (kJ/mol)
- 1: C1-O2-C3-C4 -111°; 0.00
- 2: C1-O2-C3-C4 1°; 3.48

CSC=C=O

- 1: C1-S2-C3-C4 -98°; 0.00
- 2: C1-S2-C3-C4 -2°; 19.23

O=C=CCC(=O)O

conformer: shape | ΔE (kJ/mol)
- 1: C2-C3-C4-C5 -129°; C3-C4-C5-O6 -8°; C4-C5-O7-H11 178° | 0.00
- 2: C2-C3-C4-C5 113°; C3-C4-C5-O6 -121°; C4-C5-O7-H11 -179° | 2.39
- 3: C2-C3-C4-C5 -114°; C3-C4-C5-O6 -161°; C4-C5-O7-H11 -3° | 12.60
- 4: C2-C3-C4-C5 -131°; C3-C4-C5-O6 -6°; C4-C5-O7-H11 -2° | 22.12

O=C=CCO

- 1: C2-C3-C4-O5 -114°; C3-C4-O5-H9 53° | 0.00
- 2: C2-C3-C4-O5 105°; C3-C4-O5-H9 172° | 5.95

O=C=CO

conformer: shape; ΔE (kJ/mol)
- 1: C2-C3-O4-H6 103°; 0.00
- 2: C2-C3-O4-H6 2°; 10.41